Calculated conformers of C[Si](C)(C)[C@H]1CC[C@]2(N)OCS[C@H]12 (gas phase, atoms numbered as in the SMILES, hydrogens last, machine-learned potential, ±0.1 kcal/mol)

{"conformer": "1", "shape": "C1-Si2-C5-C6 -180°; C7-C8-N9-H28 178°", "energy_above_the_lowest_kcal_per_mol": 0.00}
{"conformer": "2", "shape": "C1-Si2-C5-C6 179°; C7-C8-N9-H28 -68°", "energy_above_the_lowest_kcal_per_mol": 0.43}
{"conformer": "3", "shape": "C1-Si2-C5-C6 65°; C7-C8-N9-H28 -69°", "energy_above_the_lowest_kcal_per_mol": 0.82}
{"conformer": "4", "shape": "C1-Si2-C5-C6 60°; C7-C8-N9-H28 65°", "energy_above_the_lowest_kcal_per_mol": 2.30}
{"conformer": "5", "shape": "C1-Si2-C5-C6 65°; C7-C8-N9-H28 152°", "energy_above_the_lowest_kcal_per_mol": 3.61}